Reaction enthalpies from bond strengths, calculated (gas phase, 298.15 K, bond dissociation enthalpies in kcal/mol, ±0.5 kcal/mol)

O=C(O)CO + hydrogen chloride, Cl → OCCl + formic acid, O=CO; broken C-C in O=C(O)CO 89.9, Cl-H in hydrogen chloride, Cl 103.0; formed C-Cl in OCCl 83.2, C-H in formic acid, O=CO 98.4; ΔH 192.9 - 181.6 = 11.3 kcal/mol

O=[N+]([O-])c1cc(Br)c(O)o1 + chloromethane, CCl → bromomethane, CBr + O=[N+]([O-])c1cc(Cl)c(O)o1; broken Br-C in O=[N+]([O-])c1cc(Br)c(O)o1 87.2, C-Cl in chloromethane, CCl 83.6; formed Br-C in bromomethane, CBr 70.2, C-Cl in O=[N+]([O-])c1cc(Cl)c(O)o1 101.1; ΔH 170.8 - 171.3 = -0.5 kcal/mol